Tautomers (calculated, isolated molecules, 298.15 K, from a machine-learned potential, ±3 kJ/mol)

{"tautomer_a": "OC(=CC(F)(F)F)OCCc1ccccc1", "tautomer_b": "O=C(CC(F)(F)F)OCCc1ccccc1", "delta_h_a_to_b_kj_per_mol": -95.7, "delta_g_a_to_b_kj_per_mol": -97.6}